Torsional energies (calculated, gas phase, the rest relaxed at each angle, atoms numbered as in the SMILES, hydrogens last, ±0.1 kcal/mol)

**c1csc([C@@H]2CCN2)c1**

| S3-C4-C5-C6 angle (degrees) | relative energy (kcal/mol) |
| --- | --- |
| 0 | 0.9 |
| 15 | 0.4 |
| 30 | 0.1 |
| 45 | 0.0 |
| 60 | 0.1 |
| 75 | 0.4 |
| 90 | 1.0 |
| 105 | 1.4 |
| 120 | 1.6 |
| 135 | 1.5 |
| 150 | 1.3 |
| 165 | 1.0 |
| 180 | 0.7 |
| 195 | 0.6 |
| 210 | 0.9 |
| 225 | 1.0 |
| 240 | 1.0 |
| 255 | 0.7 |
| 270 | 0.7 |
| 285 | 1.0 |
| 300 | 1.3 |
| 315 | 1.4 |
| 330 | 1.5 |
| 345 | 1.3 |

**C=C(C)CCC#N**

| C2-C4-C5-C6 angle (degrees) | relative energy (kcal/mol) |
| --- | --- |
| 0 | 4.0 |
| 15 | 3.2 |
| 30 | 1.8 |
| 45 | 0.5 |
| 60 | 0.1 |
| 75 | 0.4 |
| 90 | 1.0 |
| 105 | 2.0 |
| 120 | 2.6 |
| 135 | 2.3 |
| 150 | 1.3 |
| 165 | 0.4 |
| 180 | 0.0 |
| 195 | 0.4 |
| 210 | 1.3 |
| 225 | 2.3 |
| 240 | 2.6 |
| 255 | 2.0 |
| 270 | 1.0 |
| 285 | 0.4 |
| 300 | 0.1 |
| 315 | 0.5 |
| 330 | 1.8 |
| 345 | 3.2 |